## Tautomeric equilibria, computed (gas phase, 298.15 K, ±2 kJ/mol)

tautomer A	tautomer B	ΔH (A to B) (kJ/mol)	ΔG (A to B) (kJ/mol)	B at equilibrium (%)
C=C(O)C(C)CCS(C)(=O)=O	CC(=O)C(C)CCS(C)(=O)=O	-48	-53	>99
CC(O)=C(C)CCS(C)(=O)=O	CC(=O)C(C)CCS(C)(=O)=O	-39	-40	>99
C=C(O)C=CNCS(C)(=O)=O	CC(=O)CC=NCS(C)(=O)=O	-45	-48	>99
CC(=O)C=CNCS(C)(=O)=O	CC(=O)CC=NCS(C)(=O)=O	8	8	4
CC(O)=CC=NCS(C)(=O)=O	CC(=O)CC=NCS(C)(=O)=O	13	10	2
C=C(O)CC=NCS(C)(=O)=O	CC(=O)CC=NCS(C)(=O)=O	-46	-50	>99
[O-][N+](O)=C=Cc1ccc(F)cc1	O=[N+]([O-])C=Cc1ccc(F)cc1	-159	-155	>99
CC(N)=CC=O	C=C(N)C=CO	70	73	<1
CC(=N)CC=O	C=C(N)C=CO	25	31	<1
C=C(N)CC=O	C=C(N)C=CO	13	17	<1
O=C(O)C=C(O)C=CCCO	O=C(O)CC(=O)C=CCCO	15	15	<1
O=C(O)C=C(O)CC=CCO	O=C(O)CC(=O)C=CCCO	-12	-11	99
OCC=CC=C(O)C=C(O)O	O=C(O)CC(=O)C=CCCO	-103	-100	>99
O=C(C=C(O)O)CC=CCO	O=C(O)CC(=O)C=CCCO	-31	-31	>99
CC(=O)N=C1CC(C(C)C)=NN1	CC(=O)Nc1cc(C(C)C)n[nH]1	-56	-57	>99
CC(O)=NC1=NN=C(C(C)C)C1	CC(=O)Nc1cc(C(C)C)n[nH]1	-79	-82	>99
CC(O)=NC1=CC(=C(C)C)NN1	CC(=O)Nc1cc(C(C)C)n[nH]1	-165	-166	>99
C=C(O)N=c1cc(C(C)C)[nH][nH]1	CC(=O)Nc1cc(C(C)C)n[nH]1	-175	-179	>99
C=C(O)OC=CC[N+](=O)[O-]	CC(=O)OC=CC[N+](=O)[O-]	-110	-111	>99
C=C(O)OC=CC=[N+]([O-])O	CC(=O)OC=CC[N+](=O)[O-]	-133	-135	>99
CC(=O)OC=CC=[N+]([O-])O	CC(=O)OC=CC[N+](=O)[O-]	-24	-24	>99
CCC(N)C(O)=NCOC(C)=O	CCC(N)C(=O)NCOC(C)=O	-59	-62	>99
C=C(O)OCNC(=O)C(N)CC	CCC(N)C(=O)NCOC(C)=O	-105	-112	>99
C=C(O)OCNC(O)C(N)=CC	CCC(N)C(=O)NCOC(C)=O	-209	-210	>99
C=C(O)OCN=C(O)C(N)CC	CCC(N)C(=O)NCOC(C)=O	-175	-179	>99